Computed positions (Å), a relaxed molecule. Atoms in the order of the SMILES, hydrogens last

atom,x (Å),y (Å),z (Å)
O1,1.877,-2.006,0.821
C2,2.010,-2.175,-0.361
C3,1.761,-1.096,-1.390
O4,1.396,0.128,-0.775
C5,0.154,0.164,-0.282
O6,-0.641,-0.736,-0.460
C7,-0.069,1.422,0.451
C8,-1.196,1.856,1.035
C9,-2.585,1.294,1.147
O10,-3.419,1.966,1.701
O11,-2.869,0.101,0.646
H12,2.332,-3.143,-0.782
H13,0.991,-1.435,-2.084
H14,2.679,-0.900,-1.940
H15,0.808,2.050,0.515
H16,-1.147,2.815,1.531
H17,-2.081,-0.306,0.230

Bonds of each atom but hydrogen, with their lengths:
O1: C2 1.201
C2: O1 1.201, C3 1.512, H12 1.104
C3: C2 1.512, O4 1.418, H13 1.091, H14 1.088
O4: C3 1.418, C5 1.337
C5: O4 1.337, O6 1.214, C7 1.473
O6: C5 1.214
C7: C5 1.473, C8 1.341, H15 1.081
C8: C7 1.341, C9 1.503, H16 1.081
C9: C8 1.503, O10 1.206, O11 1.325
O10: C9 1.206
O11: C9 1.325, H17 0.980

Double bonds: O1=C2, C5=O6, C7=C8, C9=O10

C7=C8 Z: C5 and C9 on the same side

SMILES: O=CCOC(=O)/C=C\C(=O)O